Bond strengths, computed (isolated molecules, 298.15 K, from a machine-learned potential, ±0.02 eV)

Nc1cccc(NC(=O)CC(=O)O)c1:

bond,radicals formed,bond dissociation enthalpy (eV)
C-H,Nc1cc[c]c(NC(=O)CC(=O)O)c1 + [H] (hydrogen atom),4.967
C-H,Nc1[c]ccc(NC(=O)CC(=O)O)c1 + [H] (hydrogen atom),4.940
C-H,Nc1[c]c(NC(=O)CC(=O)O)ccc1 + [H] (hydrogen atom),4.932
C-N,Nc1c[c]ccc1 + [NH]C(=O)CC(=O)O,4.911
C-H,Nc1c[c]cc(NC(=O)CC(=O)O)c1 + [H] (hydrogen atom),4.886
O-H,Nc1cccc(NC(=O)CC([O])=O)c1 + [H] (hydrogen atom),4.846
C-O,Nc1cccc(NC(=O)C[C]=O)c1 + [OH] (hydroxyl radical),4.787
C-N,[NH2] (amino radical) + O=C(O)CC(=O)Nc1c[c]ccc1,4.535
N-H,Nc1cccc([N]C(=O)CC(=O)O)c1 + [H] (hydrogen atom),4.245
C-H,Nc1cccc(NC(=O)[CH]C(=O)O)c1 + [H] (hydrogen atom),3.994
N-H,[NH]c1cccc(NC(=O)CC(=O)O)c1 + [H] (hydrogen atom),3.963
C-C,[CH2]C(=O)Nc1cccc(N)c1 + O=[C]O,3.868
C-N,[NH]c1cccc(N)c1 + O=[C]CC(=O)O,3.792
C-C,Nc1cccc(N[C]=O)c1 + [CH2]C(=O)O,3.637

Nc1cccc(NC(=O)CC(F)(F)F)c1:

bond,radicals formed,bond dissociation enthalpy (eV)
C-F,Nc1cccc(NC(=O)C[C](F)F)c1 + [F] (fluorine atom),5.480
C-H,Nc1cc[c]c(NC(=O)CC(F)(F)F)c1 + [H] (hydrogen atom),4.959
C-H,Nc1[c]ccc(NC(=O)CC(F)(F)F)c1 + [H] (hydrogen atom),4.946
C-H,Nc1[c]c(NC(=O)CC(F)(F)F)ccc1 + [H] (hydrogen atom),4.938
C-H,Nc1c[c]cc(NC(=O)CC(F)(F)F)c1 + [H] (hydrogen atom),4.894
C-N,Nc1c[c]ccc1 + [NH]C(=O)CC(F)(F)F,4.859
C-N,[NH2] (amino radical) + O=C(CC(F)(F)F)Nc1c[c]ccc1,4.552
C-H,Nc1cccc(NC(=O)[CH]C(F)(F)F)c1 + [H] (hydrogen atom),4.324
N-H,Nc1cccc([N]C(=O)CC(F)(F)F)c1 + [H] (hydrogen atom),4.192
C-C,[CH2]C(=O)Nc1cccc(N)c1 + F[C](F)F,4.090
N-H,[NH]c1cccc(NC(=O)CC(F)(F)F)c1 + [H] (hydrogen atom),3.988
C-C,Nc1cccc(N[C]=O)c1 + [CH2]C(F)(F)F,3.789
C-N,[NH]c1cccc(N)c1 + O=[C]CC(F)(F)F,3.694

Nc1cccc(NC(=O)CC2CC2)c1:

bond,radicals formed,bond dissociation enthalpy (eV)
C-H,Nc1cc[c]c(NC(=O)CC2CC2)c1 + [H] (hydrogen atom),4.948
C-H,Nc1[c]ccc(NC(=O)CC2CC2)c1 + [H] (hydrogen atom),4.941
C-H,Nc1[c]c(NC(=O)CC2CC2)ccc1 + [H] (hydrogen atom),4.933
C-H,Nc1c[c]cc(NC(=O)CC2CC2)c1 + [H] (hydrogen atom),4.883
C-N,Nc1c[c]ccc1 + [NH]C(=O)CC1CC1,4.835
C-H,Nc1cccc(NC(=O)CC2[CH]C2)c1 + [H] (hydrogen atom),4.725
C-H,Nc1cccc(NC(=O)C[C]2CC2)c1 + [H] (hydrogen atom),4.606
C-N,[NH2] (amino radical) + O=C(CC1CC1)Nc1c[c]ccc1,4.539
N-H,Nc1cccc([N]C(=O)CC2CC2)c1 + [H] (hydrogen atom),4.211
C-C,[CH2]C(=O)Nc1cccc(N)c1 + [CH]1CC1,4.136
N-H,[NH]c1cccc(NC(=O)CC2CC2)c1 + [H] (hydrogen atom),3.966
C-H,Nc1cccc(NC(=O)[CH]C2CC2)c1 + [H] (hydrogen atom),3.951
C-C,Nc1cccc(N[C]=O)c1 + [CH2]C1CC1,3.693
C-N,[NH]c1cccc(N)c1 + O=[C]CC1CC1,3.671

Nc1cccc(NC(=O)CC=O)c1:

bond,radicals formed,bond dissociation enthalpy (eV)
C-H,Nc1cc[c]c(NC(=O)CC=O)c1 + [H] (hydrogen atom),4.966
C-H,Nc1[c]ccc(NC(=O)CC=O)c1 + [H] (hydrogen atom),4.939
C-H,Nc1[c]c(NC(=O)CC=O)ccc1 + [H] (hydrogen atom),4.931
C-N,Nc1c[c]ccc1 + [NH]C(=O)CC=O,4.898
C-H,Nc1c[c]cc(NC(=O)CC=O)c1 + [H] (hydrogen atom),4.886
C-N,[NH2] (amino radical) + O=CCC(=O)Nc1c[c]ccc1,4.535
N-H,Nc1cccc([N]C(=O)CC=O)c1 + [H] (hydrogen atom),4.274
N-H,[NH]c1cccc(NC(=O)CC=O)c1 + [H] (hydrogen atom),3.963
C-H,Nc1cccc(NC(=O)C[C]=O)c1 + [H] (hydrogen atom),3.918
C-H,Nc1cccc(NC(=O)[CH]C=O)c1 + [H] (hydrogen atom),3.873
C-N,[NH]c1cccc(N)c1 + O=[C]CC=O,3.756
C-C,Nc1cccc(N[C]=O)c1 + [CH2]C=O,3.498
C-C,[CH2]C(=O)Nc1cccc(N)c1 + [CH]=O (formyl radical),3.468

Nc1cccc(NC(=O)CCO)c1:

bond,radicals formed,bond dissociation enthalpy (eV)
C-H,Nc1cc[c]c(NC(=O)CCO)c1 + [H] (hydrogen atom),4.951
C-H,Nc1[c]ccc(NC(=O)CCO)c1 + [H] (hydrogen atom),4.946
C-H,Nc1[c]c(NC(=O)CCO)ccc1 + [H] (hydrogen atom),4.934
C-H,Nc1c[c]cc(NC(=O)CCO)c1 + [H] (hydrogen atom),4.890
C-N,Nc1c[c]ccc1 + [NH]C(=O)CCO,4.839
O-H,Nc1cccc(NC(=O)CC[O])c1 + [H] (hydrogen atom),4.637
C-N,[NH2] (amino radical) + O=C(CCO)Nc1c[c]ccc1,4.550
C-O,[CH2]CC(=O)Nc1cccc(N)c1 + [OH] (hydroxyl radical),4.207
N-H,Nc1cccc([N]C(=O)CCO)c1 + [H] (hydrogen atom),4.180
C-H,Nc1cccc(NC(=O)[CH]CO)c1 + [H] (hydrogen atom),4.147
C-H,Nc1cccc(NC(=O)C[CH]O)c1 + [H] (hydrogen atom),4.081
N-H,[NH]c1cccc(NC(=O)CCO)c1 + [H] (hydrogen atom),3.978
C-C,Nc1cccc(N[C]=O)c1 + [CH2]CO,3.909
C-C,[CH2]C(=O)Nc1cccc(N)c1 + [CH2]O,3.705
C-N,[NH]c1cccc(N)c1 + O=[C]CCO,3.702

Nc1cccc(NC(=O)CCl)c1:

bond,radicals formed,bond dissociation enthalpy (eV)
C-H,Nc1cc[c]c(NC(=O)CCl)c1 + [H] (hydrogen atom),4.962
C-H,Nc1[c]ccc(NC(=O)CCl)c1 + [H] (hydrogen atom),4.943
C-H,Nc1[c]c(NC(=O)CCl)ccc1 + [H] (hydrogen atom),4.940
C-N,Nc1c[c]ccc1 + [NH]C(=O)CCl,4.931
C-H,Nc1c[c]cc(NC(=O)CCl)c1 + [H] (hydrogen atom),4.891
C-N,[NH2] (amino radical) + O=C(CCl)Nc1c[c]ccc1,4.548
N-H,Nc1cccc([N]C(=O)CCl)c1 + [H] (hydrogen atom),4.281
C-H,Nc1cccc(NC(=O)[CH]Cl)c1 + [H] (hydrogen atom),4.030
N-H,[NH]c1cccc(NC(=O)CCl)c1 + [H] (hydrogen atom),3.984
C-N,[NH]c1cccc(N)c1 + O=[C]CCl,3.730
C-C,Nc1cccc(N[C]=O)c1 + [CH2]Cl,3.693
C-Cl,[CH2]C(=O)Nc1cccc(N)c1 + [Cl] (chlorine atom),3.460